**Calculated reaction enthalpies from bond strengths (gas phase, 298.15 K, bond dissociation enthalpies in kJ/mol, ±1.8 kJ/mol)**

NCBr + hydrogen bromide, Br -> bromine, BrBr + methylamine, CN; broken Br-C in NCBr 285, Br-H in hydrogen bromide, Br 365; formed Br-Br in bromine, BrBr 192, C-H in methylamine, CN 388; ΔH 650 - 580 = 70 kJ/mol

NCC(F)(F)F + chloromethane, CCl -> CNCC(F)(F)F + hydrogen chloride, Cl; broken N-H in NCC(F)(F)F 432, C-Cl in chloromethane, CCl 350; formed N-C in CNCC(F)(F)F 347, H-Cl in hydrogen chloride, Cl 431; ΔH 782 - 778 = 4 kJ/mol